## Bonds broken and formed (computed, isolated molecules, 298.15 K, bond dissociation enthalpies in kJ/mol, machine-learned potential, ±2 kJ/mol)

OCc1nc(Cl)co1 + O -> Oc1nc(Cl)co1 + CO
Broken: C-C in OCc1nc(Cl)co1 455.6, O-H in O 496.4
Formed: C-O in Oc1nc(Cl)co1 512.5, C-H in CO 401.6
ΔH = 952.0 - 914.1 = 37.9 kJ/mol